Bond strengths of CCc1cccc(C(=O)CC#N)c1 (computed, gas phase, 298.15 K, machine-learned potential, ±0.6 kcal/mol)

bond: radicals formed | bond dissociation enthalpy (kcal/mol)
C-C: [CH3] + [CH2]c1cccc(C(=O)CC#N)c1 | 78.3
C-C: [CH2]C + N#CCC(=O)c1c[c]ccc1 | 103.2
C-C: CCc1c[c]ccc1 + N#CC[C]=O | 100.4
C-C: CCc1cccc([C]=O)c1 + [CH2]C#N | 74.8
C-C: [CH2]C(=O)c1cccc(CC)c1 + [C]#N | 112.6
C-H: [CH2]Cc1cccc(C(=O)CC#N)c1 + [H] | 102.0
C-H: C[CH]c1cccc(C(=O)CC#N)c1 + [H] | 87.6
C-H: CCc1[c]ccc(C(=O)CC#N)c1 + [H] | 112.8
C-H: CCc1c[c]cc(C(=O)CC#N)c1 + [H] | 112.8
C-H: CCc1cc[c]c(C(=O)CC#N)c1 + [H] | 112.5
C-H: CCc1cccc(C(=O)[CH]C#N)c1 + [H] | 90.3
C-H: CCc1[c]c(C(=O)CC#N)ccc1 + [H] | 111.4